Dissociation curves of O=CCB(O)O and ClC(Cl)Cl (chloroform), C···Cl, calculated (isolated molecules, molecules kept rigid in the shapes that they have in contact, zero with the same shapes far apart, ±0.4 kJ/mol):

{"distance_angstrom": 3.47, "energy_kj_per_mol": -13}
{"distance_angstrom": 3.67, "energy_kj_per_mol": -20}
{"distance_angstrom": 3.87, "energy_kj_per_mol": -22}
{"distance_angstrom": 4.07, "energy_kj_per_mol": -21}
{"distance_angstrom": 4.27, "energy_kj_per_mol": -18}
{"distance_angstrom": 4.57, "energy_kj_per_mol": -14}
{"distance_angstrom": 4.87, "energy_kj_per_mol": -11}
{"distance_angstrom": 5.37, "energy_kj_per_mol": -6}
{"distance_angstrom": 5.87, "energy_kj_per_mol": -4}
{"distance_angstrom": 6.87, "energy_kj_per_mol": -2}
{"distance_angstrom": 7.87, "energy_kj_per_mol": -1}
{"distance_angstrom": 9.87, "energy_kj_per_mol": 0}